Acidities (calculated, isolated molecules, 298.15 K, ±0.5 kcal/mol)

O=C(NCS)OCCO

| ion formed | atom | deprotonation enthalpy (kcal/mol) |
| --- | --- | --- |
| O=C(NC[S-])OCCO | S | 342.4 |
| O=C([N-]CS)OCCO | N | 343.8 |
| O=C(NCS)OCC[O-] | O | 369.9 |

NS(=O)(=O)C(F)(F)c1nnc(CC(O)O)[nH]1

| ion formed | atom | deprotonation enthalpy (kcal/mol) |
| --- | --- | --- |
| [NH-]S(=O)(=O)C(F)(F)c1nnc(CC(O)O)[nH]1 | N | 319.1 |
| NS(=O)(=O)C(F)(F)c1nnc(CC(O)O)[n-]1 | N | 322.3 |

N#CC(N)C(=O)NCO

| ion formed | atom | deprotonation enthalpy (kcal/mol) |
| --- | --- | --- |
| N#C[C-](N)C(=O)NCO | C | 339.3 |
| N#CC(N)C(=O)[N-]CO | N | 340.4 |
| N#CC(N)C(=O)NC[O-] | O | 347.6 |
| N#CC([NH-])C(=O)NCO | N | 355.2 |

N#CCNC(=O)NCCl

| ion formed | atom | deprotonation enthalpy (kcal/mol) |
| --- | --- | --- |
| N#CC[N-]C(=O)NCCl | N | 335.9 |
| N#C[CH-]NC(=O)NCCl | C | 348.1 |

CS(=O)(=O)c1ccc(-c2ccccc2)cc1

| ion formed | atom | deprotonation enthalpy (kcal/mol) |
| --- | --- | --- |
| [CH2-]S(=O)(=O)c1ccc(-c2ccccc2)cc1 | C | 361.9 |

OC(CS)CBr

| ion formed | atom | deprotonation enthalpy (kcal/mol) |
| --- | --- | --- |
| OC(C[S-])CBr | S | 338.1 |

C1NCC2CCSC2N1

| ion formed | atom | deprotonation enthalpy (kcal/mol) |
| --- | --- | --- |
| C1[N-]CC2CCSC2N1 | N | 380.0 |

C=CC(C=O)C(=O)OC

| ion formed | atom | deprotonation enthalpy (kcal/mol) |
| --- | --- | --- |
| C=C[C-](C=O)C(=O)OC | C | 329.6 |

C#Cc1cc2ccc(C#N)cc2o1

| ion formed | atom | deprotonation enthalpy (kcal/mol) |
| --- | --- | --- |
| [C-]#Cc1cc2ccc(C#N)cc2o1 | C | 353.8 |